A relaxed molecule, calculated positions (pm). Atoms in the order of the SMILES, hydrogens last

CC(=O)O/C=C\C(=O)OCC=O

Bonds of each atom but hydrogen, with their lengths:
C1: C2 149.3, H13 108.9, H14 108.3, H15 108.7
C2: C1 149.3, O3 119.7, O4 137.6
O3: C2 119.7
O4: C2 137.6, C5 135.8
C5: O4 135.8, C6 133.5, H16 108.0
C6: C5 133.5, C7 146.8, H17 107.8
C7: C6 146.8, O8 120.2, O9 136.0
O8: C7 120.2
O9: C7 136.0, C10 141.1
C10: O9 141.1, C11 151.0, H18 109.1, H19 109.0
C11: C10 151.0, O12 120.1, H20 110.5
O12: C11 120.1

Angles: C1–C2–O3 127°, C1–C2–O4 110°, O3–C2–O4 123°, C2–O4–C5 117°, O4–C5–C6 122°, C5–C6–C7 125°, C6–C7–O8 128°, C6–C7–O9 110°, O8–C7–O9 123°, C7–O9–C10 114°, O9–C10–C11 112°, C10–C11–O12 124°

atom x y z
C1 85.2 -361.9 99.6
C2 -30.1 -278.5 144.7
O3 -112.9 -307.7 226.0
O4 -28.8 -158.3 77.8
C5 -125.7 -69.0 110.6
C6 -135.3 50.3 51.4
C7 -45.6 98.7 -54.3
O8 45.1 39.4 -106.4
O9 -80.8 225.3 -89.5
C10 5.7 284.4 -184.0
C11 136.9 327.1 -122.6
O12 164.2 314.4 -6.3
H13 178.1 -309.6 121.8
H14 82.6 -457.6 150.3
H15 80.3 -375.2 -8.2
H16 -193.4 -101.1 188.4
H17 -213.8 116.6 84.0
H18 26.6 216.7 -266.9
H19 -45.6 372.6 -222.4
H20 207.5 373.0 -194.2